Tautomers, calculated (gas phase, 298.15 K, ±0.03 eV)

tautomer A	tautomer B	ΔH (A to B) (eV)	ΔG (A to B) (eV)	B at equilibrium (%)
N#Cc1ccc2nc[nH]c2c1	N#Cc1ccc2[nH]cnc2c1	-0.001	-0.001	51
N#Cc1nc2ccc(-c3ccccc3)cc2[nH]1	N#Cc1nc2cc(-c3ccccc3)ccc2[nH]1	0.009	0.008	42